# Reaction enthalpies from bond strengths (computed, gas phase, 298.15 K, bond dissociation enthalpies in kcal/mol, from a machine-learned potential, ±0.5 kcal/mol)

COc1ccsc1 + O → COc1cscc1O + [H][H]; broken C-H in COc1ccsc1 116.7, O-H in O 118.6; formed C-O in COc1cscc1O 113.4, H-H in [H][H] 104.1; ΔH 235.3 - 217.5 = 17.8 kcal/mol

Cc1ccc(C(N)=O)cc1 + BrBr → NC(=O)c1ccc(CBr)cc1 + Br; broken C-H in Cc1ccc(C(N)=O)cc1 89.2, Br-Br in BrBr 46.0; formed C-Br in NC(=O)c1ccc(CBr)cc1 57.7, H-Br in Br 87.2; ΔH 135.2 - 144.9 = -9.7 kcal/mol

c1ccc(CCCCC2CC2)cc1 + S → SCCCC1CC1 + Cc1ccccc1; broken C-C in c1ccc(CCCCC2CC2)cc1 77.2, S-H in S 90.9; formed C-S in SCCCC1CC1 74.8, C-H in Cc1ccccc1 89.5; ΔH 168.1 - 164.3 = 3.8 kcal/mol